Reaction enthalpies from bond strengths, calculated (gas phase, 298.15 K, bond dissociation enthalpies in kcal/mol, ±0.5 kcal/mol):

Cc1cc(CO)on1 + N → NCc1cc(CO)on1 + [H][H]; broken C-H in Cc1cc(CO)on1 93.5, N-H in N 107.2; formed C-N in NCc1cc(CO)on1 76.4, H-H in [H][H] 104.1; ΔH 200.7 - 180.5 = 20.2 kcal/mol

COC=COC + CCl → COC=C(C)OC + Cl; broken C-H in COC=COC 107.4, C-Cl in CCl 83.6; formed C-C in COC=C(C)OC 100.1, H-Cl in Cl 103.0; ΔH 191.0 - 203.1 = -12.1 kcal/mol

O=C(O)CSCF + S → FCSCS + O=CO; broken C-C in O=C(O)CSCF 85.1, S-H in S 90.9; formed C-S in FCSCS 68.7, C-H in O=CO 98.4; ΔH 176.0 - 167.1 = 8.9 kcal/mol